## Geometry and vibrations, calculated (isolated molecules, Å, at the energy minimum)

### c1snnc1N[C@@H]1CCNCC[C@@H](CC2CCCCCC2)S1, C16H28N4S2

Vibrational wavenumbers, cm⁻¹: 5, 20, 42, 51, 53, 65, 92, 100, 140, 154, 166, 194, 204, 223, 249, 264, 287, 297, 315, 334, 339, 363, 398, 404, 410, 432, 462, 488, 516, 532, 543, 550, 589, 604, 631, 677, 682, 685, 718, 734, 752, 780, 793, 806, 829, 842, 853, 856, 869, 881, 900, 904, 933, 947, 970, 983, 991, 1013, 1021, 1040, 1052, 1061, 1066, 1079, 1101, 1111, 1126, 1146, 1155, 1164, 1180, 1184, 1198, 1222, 1236, 1242, 1244, 1252, 1259, 1278, 1285, 1290, 1293, 1299, 1307, 1327, 1331, 1341, 1349, 1360, 1366, 1371, 1379, 1385, 1388, 1389, 1398, 1401, 1405, 1409, 1413, 1423, 1472, 1473, 1481, 1484, 1486, 1492, 1494, 1500, 1501, 1507, 1517, 1522, 1530, 1586, 2983, 2990, 2998, 3015, 3020, 3023, 3024, 3030, 3031, 3038, 3040, 3040, 3047, 3051, 3052, 3059, 3066, 3071, 3074, 3075, 3079, 3081, 3093, 3095, 3110, 3274, 3496, 3567
Zero-point energy: 275.6 kcal/mol
Entropy at 298.15 K (vibrations below 60 cm^-1 counted as 60): 638.3 J/(mol K)
Rotational constants (GHz): 0.347, 0.143, 0.118

50
c1snnc1N[C@@H]1CCNCC[C@@H](CC2CCCCCC2)S1 C16H28N4S2
C -2.4994 -1.7345 -3.0965
S -3.9474 -2.5900 -2.9488
N -3.1816 -4.0332 -2.6035
N -1.8991 -3.8980 -2.6029
C -1.4730 -2.6262 -2.8844
N -0.1182 -2.4111 -2.9356
C 0.4238 -1.0898 -2.8427
C 1.9443 -1.1393 -2.9550
C 2.6442 -1.6059 -1.6900
N 2.1419 -2.9005 -1.2133
C 1.5936 -2.8837 0.1416
C 0.1382 -2.4317 0.2301
C -0.2185 -0.9402 0.1617
C 0.5118 -0.1310 1.2345
C 0.0211 1.3064 1.4202
C -1.4912 1.3442 1.6782
C -2.0004 2.6132 2.3530
C -1.6313 3.9184 1.6540
C -0.1198 4.1780 1.5300
C 0.7103 3.5199 2.6306
C 0.8275 1.9759 2.5360
S -0.1298 -0.0141 -1.4348
H -2.4424 -0.6793 -3.2926
H 0.4409 -3.0967 -2.4412
H 0.0337 -0.4932 -3.6722
H 2.1951 -1.7982 -3.7896
H 2.3012 -0.1376 -3.1978
H 2.4944 -0.8528 -0.9136
H 3.7186 -1.6572 -1.8780
H 2.8772 -3.5888 -1.2587
H 1.6214 -3.9114 0.5054
H 2.2143 -2.2888 0.8234
H -0.4617 -3.0026 -0.4766
H -0.2084 -2.7336 1.2238
H -1.2858 -0.9058 0.3832
H 0.3934 -0.6657 2.1858
H 1.5813 -0.1106 1.0122
H 0.2283 1.8354 0.4885
H -1.7584 0.4926 2.3140
H -2.0204 1.2021 0.7316
H -1.6298 2.6445 3.3802
H -3.0879 2.5529 2.4311
H -2.0828 4.7347 2.2220
H -2.0896 3.9452 0.6625
H 0.0548 5.2549 1.5573
H 0.2427 3.8462 0.5571
H 1.7128 3.9485 2.6053
H 0.2916 3.8009 3.5991
H 0.5409 1.5224 3.4895
H 1.8773 1.7150 2.3859

### COc1ccc([C@@H](O)CC(=O)CB(O)O)cc1, C11H15BO5

Vibrational wavenumbers, cm⁻¹: 27, 32, 38, 56, 80, 97, 118, 152, 172, 215, 232, 242, 276, 296, 318, 342, 370, 408, 422, 431, 441, 478, 486, 550, 584, 590, 613, 642, 650, 727, 746, 790, 807, 828, 832, 852, 870, 901, 954, 979, 988, 1014, 1029, 1033, 1078, 1082, 1105, 1120, 1130, 1142, 1182, 1192, 1194, 1214, 1237, 1263, 1286, 1294, 1324, 1339, 1343, 1390, 1397, 1402, 1430, 1455, 1458, 1479, 1488, 1507, 1517, 1554, 1629, 1663, 1731, 3014, 3021, 3023, 3066, 3091, 3108, 3132, 3161, 3171, 3186, 3206, 3222, 3668, 3829, 3850
Zero-point energy: 161.7 kcal/mol
Entropy at 298.15 K (vibrations below 60 cm^-1 counted as 60): 551.1 J/(mol K)
Rotational constants (GHz): 0.573, 0.406, 0.274

32
COc1ccc([C@@H](O)CC(=O)CB(O)O)cc1 C11H15BO5
C 0.8500 -3.6478 -1.8779
O 1.6730 -2.9510 -0.9622
C 1.0669 -2.0263 -0.1756
C 1.9130 -1.2956 0.6640
C 1.3940 -0.3161 1.4901
C 0.0208 -0.0506 1.5088
C -0.5344 1.0958 2.3163
O 0.0885 1.2275 3.5845
C -0.3105 2.4343 1.6077
C -0.9279 2.3779 0.2294
O -2.1354 2.5141 0.1078
C -0.0422 2.1176 -0.9585
B -0.7124 1.2474 -2.1036
O 0.1132 0.6376 -3.0003
O -2.0556 1.1228 -2.2316
C -0.8116 -0.7991 0.6882
C -0.3025 -1.7822 -0.1605
H 0.3503 -2.9561 -2.5581
H 0.1031 -4.2506 -1.3587
H 1.5117 -4.2973 -2.4403
H 2.9722 -1.5083 0.6405
H 2.0535 0.2552 2.1299
H -1.6138 0.9555 2.4311
H 0.0135 0.3849 4.0386
H -0.7955 3.2202 2.1843
H 0.7611 2.6239 1.5544
H 0.9154 1.7013 -0.6493
H 0.1805 3.1012 -1.3921
H -0.3922 0.1809 -3.6766
H -2.4910 1.6264 -1.5271
H -1.8777 -0.6075 0.6895
H -0.9780 -2.3362 -0.7930

### C#CCCCOS(=O)(=O)O, C5H8O4S

Vibrational wavenumbers, cm⁻¹: 46, 62, 125, 150, 208, 232, 294, 335, 379, 410, 459, 518, 539, 554, 578, 603, 639, 678, 759, 826, 883, 890, 924, 958, 1052, 1100, 1118, 1221, 1244, 1258, 1262, 1326, 1368, 1398, 1422, 1468, 1480, 1493, 1513, 2166, 3048, 3060, 3081, 3094, 3119, 3143, 3449, 3578
Zero-point energy: 85.1 kcal/mol
Entropy at 298.15 K (vibrations below 60 cm^-1 counted as 60): 417.2 J/(mol K)
Rotational constants (GHz): 1.893, 0.986, 0.772

18
C#CCCCOS(=O)(=O)O C5H8O4S
C 0.0966 -2.6435 0.1656
C -0.6464 -1.7197 0.3927
C -1.5681 -0.6230 0.6973
C -0.8943 0.7406 0.8975
C -0.5179 1.4360 -0.3958
O 0.2612 0.5928 -1.2757
S 1.8244 0.5785 -1.1156
O 2.3089 1.8907 -0.9103
O 2.2876 -0.2431 -2.1653
O 2.0082 -0.1488 0.2641
H 0.7251 -3.4716 -0.0563
H -2.3085 -0.5577 -0.1021
H -2.1064 -0.8892 1.6071
H -0.0268 0.6387 1.5463
H -1.5995 1.4005 1.4056
H -1.4057 1.6607 -0.9821
H 0.0321 2.3568 -0.2119
H 1.5295 -0.9988 0.2389